## Calculated bond lengths and angles of CC(=O)NCNC(=O)c1cccc(N)c1 (isolated molecules, atoms numbered as in the SMILES, hydrogens last)

bond	length (Å)
C1-C2	1.506
C2=O3	1.220
C2-N4	1.363
N4-C5	1.445
C5-N6	1.442
N6-C7	1.359
C7=O8	1.223
C7-C9	1.495
C9:C10	1.394
C10:C11	1.391
C11:C12	1.387
C12:C13	1.398
C13-N14	1.394
C13:C15	1.393
C15:C9	1.391

angle	value (degrees)
C1-C2-O3	122.4
C1-C2-N4	116.1
O3-C2-N4	121.4
C2-N4-C5	118.7
N4-C5-N6	113.2
C5-N6-C7	119.1
N6-C7-O8	121.4
N6-C7-C9	116.6
O8-C7-C9	122.0
C7-C9-C10	122.7
C7-C9-C15	116.9
C10-C9-C15	120.3
C9-C10-C11	119.0
C10-C11-C12	120.8